**Proton affinities (computed, gas phase, 298.15 K, ±0.02 eV)**

CC(C)(C)CCCCCS

ion formed	atom	proton affinity (eV)
CC(C)(C)CCCCC[SH2+]	S	8.357

CC(C)(C)CCCCCS(C)(=O)=O

ion formed	atom	proton affinity (eV)
CC(C)(C)CCCCCS(C)(=O)=[OH+]	O	8.535

CC(C)CCCCCC#N

ion formed	atom	proton affinity (eV)
CC(C)CCCCCC#[NH+]	N	8.383

CC(C)CCCCCCN

ion formed	atom	proton affinity (eV)
CC(C)CCCCCC[NH3+]	N	9.609